Calculated positions (Å) and forces (eV/Å, ±0.009), distorted molecules. Atoms in the order of the SMILES, hydrogens last

COc1ccc(CSC(=O)CC=O)cc1

Energy above the relaxed shape: 6.842 eV

27
positions, forces
C -1.338 2.537 -3.707 -2.488 -0.368 6.682
O -1.650 1.132 -3.320 -1.518 5.190 -14.922
C -1.537 0.559 -2.325 3.409 -2.677 13.770
C -1.625 -0.906 -2.137 -1.797 5.271 -6.483
C -1.662 -1.353 -0.932 0.226 -4.878 0.584
C -1.200 -0.728 0.137 -0.276 0.171 4.911
C -1.159 -1.390 1.506 3.919 4.083 1.279
S 0.527 -2.249 1.702 -1.251 -0.347 0.024
C 1.459 -0.917 2.182 3.322 4.049 1.049
O 1.209 0.296 2.291 -0.772 -2.641 -0.155
C 3.085 -1.228 2.366 -8.156 -10.905 -7.872
C 3.786 -0.368 2.964 5.023 9.124 10.895
O 4.835 0.230 2.787 -0.617 -0.981 -1.329
C -0.956 0.577 0.066 0.095 7.729 0.560
C -1.181 1.406 -1.146 0.815 -3.443 0.993
H -1.540 2.719 -4.700 -0.463 -0.213 -1.936
H -2.173 3.078 -2.932 2.450 -0.638 -2.457
H -0.328 2.780 -3.363 -0.211 -0.069 -0.243
H -2.015 -1.354 -3.079 0.548 -0.387 1.071
H -1.787 -2.404 -0.896 -0.517 -1.124 0.508
H -1.116 -0.608 2.454 -0.283 -1.778 -2.694
H -1.820 -2.117 1.727 -2.379 -2.418 0.353
H 3.054 -2.387 2.705 0.747 2.726 -0.248
H 3.352 -1.250 1.305 0.245 -0.468 -0.247
H 3.279 -0.090 4.061 0.814 -0.469 -1.944
H -0.765 1.295 1.035 -0.110 -2.408 -2.289
H -0.875 2.514 -1.194 -0.776 -2.130 0.143

CN(CB(O)O)C(=O)CCF

Energy above the relaxed shape: 0.985 eV

22
positions, forces
C -0.114 -0.542 -1.949 -1.037 2.822 -1.853
N -0.461 -0.208 -0.581 -0.135 0.055 -0.487
C -1.831 0.279 -0.349 -0.060 -0.029 0.001
B -1.902 1.814 0.071 0.011 0.021 -0.037
O -2.669 2.647 -0.688 0.002 -0.018 0.011
O -1.241 2.292 1.148 0.027 -0.029 0.037
C 0.343 -0.405 0.475 0.139 0.053 0.116
O -0.002 -0.087 1.620 0.003 -0.038 -0.078
C 1.700 -1.037 0.247 -0.022 -0.028 -0.013
C 2.404 -1.267 1.564 0.016 0.008 0.024
F 3.640 -1.843 1.296 0.001 -0.002 -0.004
H 0.955 -0.690 -2.052 -0.032 0.211 -0.142
H -0.498 0.522 -2.799 1.240 -3.358 2.631
H -0.631 -1.448 -2.270 -0.149 0.272 -0.195
H -2.392 0.102 -1.264 0.021 -0.002 0.012
H -2.280 -0.331 0.438 0.005 0.003 0.008
H -2.670 3.539 -0.332 -0.001 -0.005 0.001
H -0.768 1.565 1.590 -0.026 0.043 -0.019
H 2.315 -0.388 -0.378 0.006 0.023 -0.010
H 1.596 -1.986 -0.281 0.001 0.001 0.007
H 2.571 -0.335 2.097 0.002 -0.002 -0.008
H 1.846 -1.946 2.204 -0.009 -0.002 -0.002